## Enthalpies of isomers, computed (isolated molecules, 298.15 K)

### C20H25NO3 (±1.4 kJ/mol)

| isomer | enthalpy above the lowest of these (kJ/mol) |
| --- | --- |
| c1ccc(CO[C@@H](COCNc2ccccc2)[C@@H]2CCOC2)cc1 | 0.0 |
| c1ccc(CO[C@@H](COCNc2ccccc2)[C@H]2CCOC2)cc1 | 6.1 |

### C12H14OS (±1 kJ/mol)

| isomer | enthalpy above the lowest of these (kJ/mol) |
| --- | --- |
| C=C(/C=C\c1ccc(C)cc1)[S@@](C)=O | 16.8 |
| C=C(/C=C/c1ccc(C)cc1)[S@@](C)=O | 0.0 |

### C8H14BNO2 (±0.9 kJ/mol)

| isomer | enthalpy above the lowest of these (kJ/mol) |
| --- | --- |
| C=CC[C@@H](C=C)N/C=C\B(O)O | 0.0 |
| C=CC[C@@H](C=C)N/C=C/B(O)O | 3.1 |

### C7H12OS (±0.8 kJ/mol)

| isomer | enthalpy above the lowest of these (kJ/mol) |
| --- | --- |
| C=CC/C=C\C[S@@](C)=O | 0.7 |
| C=CC/C=C/C[S@@](C)=O | 0.0 |

### C13H12N2O (±3 kJ/mol)

| isomer | enthalpy above the lowest of these (kJ/mol) |
| --- | --- |
| CC(=O)N/C=C/C=C/c1ccc(C#N)cc1 | 0.0 |
| CC(=O)NC=C=CCc1ccc(C#N)cc1 | 90.9 |
| N#Cc1ccc([C@@](O)(C#N)CC2CC2)cc1 | 98.1 |
| N#Cc1ccc([C@@H](N)Cc2ccco2)cc1 | 32.1 |
| N#Cc1ccc(C[C@@](O)(C#N)C2CC2)cc1 | 86.8 |
| CC(=O)C/N=C/C=C/c1ccc(C#N)cc1 | 69.8 |

### C6H9F2NO2S (±0.9 kJ/mol)

| isomer | enthalpy above the lowest of these (kJ/mol) |
| --- | --- |
| COC(=O)[C@@H]1NSC[C@H]1C(F)F | 0.0 |
| COC(=O)[C@@H]1NSC[C@@H]1C(F)F | 4.8 |

### C13H13N7O2 (±4 kJ/mol)

| isomer | enthalpy above the lowest of these (kJ/mol) |
| --- | --- |
| O=C(CNc1cc2cncnc2cn1)c1nc(CCO)n[nH]1 | 0.0 |
| C#Cc1cnc(N/C(=N\O)c2nncc(C)n2)nc1CCO | 349.6 |

### C13H24N6O2Si (±1.3 kJ/mol)

| isomer | enthalpy above the lowest of these (kJ/mol) |
| --- | --- |
| C[Si](C)(C)[C@@H]1[C@H](NN)CC[C@@]2(C(=O)Oc3nnn[nH]3)CC[C@@H]12 | 1.0 |
| C[Si](C)(C)[C@@H]1[C@@H](NN)CC[C@@]2(C(=O)Oc3nnn[nH]3)CC[C@H]12 | 61.6 |
| C[Si](C)(C)[C@@H]1[C@@H](NN)CC[C@]2(C(=O)Oc3nnn[nH]3)CC[C@H]12 | 0.0 |
| C[Si](C)(C)[C@@H]1[C@H](NN)CC[C@]2(C(=O)Oc3nnn[nH]3)CC[C@@H]12 | 41.8 |